**Electron affinities of radicals (computed, isolated molecules, 298.15 K, from a machine-learned potential, ±1.8 kJ/mol)**

radical: anion; electron affinity (kJ/mol)
- N#Cc1ocnc1C[O]: N#Cc1ocnc1C[O-]; 254
- C=C=CC[O]: C=C=CC[O-]; 198
- C[CH]C(=O)CC: C[CH-]C(=O)CC; 154
- O=C1[CH]C(F)CN1: O=C1[CH-]C(F)CN1; 209
- O=C1CC(F)C[N]1: O=C1CC(F)C[N-]1; 275
- CC[C](Br)C(=O)O: CC[C-](Br)C(=O)O; 188
- CCC(Br)C([O])=O: CCC(Br)C(=O)[O-]; 369
- [CH2]C(=O)ON1CC1: [CH2-]C(=O)ON1CC1; 174
- [O]c1csc(C2CC2)n1: [O-]c1csc(C2CC2)n1; 203
- CSC1C[CH]C(=O)N1: CSC1C[CH-]C(=O)N1; 162
- CSC1CCC(=O)[N]1: CSC1CCC(=O)[N-]1; 281